**Computed bond lengths and angles (gas phase, atoms numbered as in the SMILES, hydrogens last)**

**N[C@@H](NO)[C@@H]1OCC[C@H]2N[C@@H]12**

bond,length (Å)
N1-C2,1.441
C2-N3,1.466
N3-O4,1.444
C2-C5,1.527
C5-O6,1.420
O6-C7,1.419
C7-C8,1.519
C8-C9,1.504
C9-N10,1.469
N10-C11,1.476
C11-C5,1.514
C11-C9,1.481

angle,value (degrees)
N1-C2-N3,113.1
N1-C2-C5,109.2
N3-C2-C5,112.6
C2-N3-O4,107.0
C2-C5-O6,105.8
C2-C5-C11,111.4
O6-C5-C11,112.3
C5-O6-C7,111.8
O6-C7-C8,110.1
C7-C8-C9,110.4
C8-C9-N10,115.6
C8-C9-C11,118.9
N10-C9-C11,60.0
C9-N10-C11,60.4

**N[C@@H](NO)OB(O)C[C@@H]1SCC[C@@H]2CCCO[C@H]21**

bond,length (Å)
N1-C2,1.433
C2-N3,1.460
N3-O4,1.426
C2-O5,1.408
O5-B6,1.380
B6-O7,1.363
B6-C8,1.575
C8-C9,1.527
C9-S10,1.818
S10-C11,1.809
C11-C12,1.522
C12-C13,1.524
C13-C14,1.543
C14-C15,1.524
C15-C16,1.530
C16-O17,1.427
O17-C18,1.426
C18-C9,1.517
C18-C13,1.526

angle,value (degrees)
N1-C2-N3,105.4
N1-C2-O5,114.7
N3-C2-O5,110.6
C2-N3-O4,108.5
C2-O5-B6,123.0
O5-B6-O7,123.0
O5-B6-C8,118.5
O7-B6-C8,118.3
B6-C8-C9,111.4
C8-C9-S10,108.6
C8-C9-C18,111.7
S10-C9-C18,108.1
C9-S10-C11,100.0
S10-C11-C12,113.1

**N[C@@H](NO)OB(O)C[C@@H]1SCC[C@H]2CCCO[C@@H]21**

bond,length (Å)
N1-C2,1.442
C2-N3,1.441
N3-O4,1.435
C2-O5,1.416
O5-B6,1.362
B6-O7,1.366
B6-C8,1.581
C8-C9,1.531
C9-S10,1.822
S10-C11,1.808
C11-C12,1.520
C12-C13,1.526
C13-C14,1.527
C14-C15,1.523
C15-C16,1.517
C16-O17,1.418
O17-C18,1.418
C18-C9,1.529
C18-C13,1.529

angle,value (degrees)
N1-C2-N3,107.1
N1-C2-O5,105.0
N3-C2-O5,116.2
C2-N3-O4,109.5
C2-O5-B6,120.8
O5-B6-O7,118.8
O5-B6-C8,117.4
O7-B6-C8,123.7
B6-C8-C9,116.2
C8-C9-S10,114.0
C8-C9-C18,113.8
S10-C9-C18,108.5
C9-S10-C11,98.8
S10-C11-C12,111.3

**N[C@@H](NS(=O)(=O)C1CC1)c1ccncn1**

bond,length (Å)
N1-C2,1.442
C2-N3,1.468
N3-S4,1.637
S4=O5,1.427
S4=O6,1.427
S4-C7,1.752
C7-C8,1.502
C8-C9,1.498
C2-C10,1.513
C10:C11,1.387
C11:C12,1.387
C12:N13,1.335
N13:C14,1.331
C14:N15,1.332
C9-C7,1.503
N15:C10,1.336

angle,value (degrees)
N1-C2-N3,112.9
N1-C2-C10,107.4
N3-C2-C10,110.9
C2-N3-S4,119.8
N3-S4-O5,106.4
N3-S4-O6,105.9
N3-S4-C7,106.9
O5-S4-O6,122.0
O5-S4-C7,107.4
O6-S4-C7,107.4
S4-C7-C8,118.6
S4-C7-C9,117.8
C8-C7-C9,59.8
C7-C8-C9,60.2